Calculated conformers (gas phase, atoms numbered as in the SMILES, hydrogens last, from a machine-learned potential, ±0.4 kJ/mol)

**C1C[C@@H]2OCC[C@@H]2NCO1**

conformer: shape | energy above the lowest (kJ/mol)
1: differs in other angles | 0.0
2: differs in other angles | 12.6
3: differs in other angles | 14.2
4: differs in other angles | 19.6
5: differs in other angles | 29.6

**C1C[C@@H]2OCN[C@@H]3CSCC[C@@]23C1**

1: C2 on C3 equatorial; C8 on C7 equatorial; C11 on C12 equatorial; C13 on C12 axial; N6 on C7 equatorial; C13 on C12 axial; C3 on C12 equatorial | 0.0
2: C2 on C3 equatorial; C8 on C7 equatorial; C11 on C12 equatorial; C13 on C12 axial; N6 on C7 equatorial; C13 on C12 axial; C3 on C12 equatorial | 10.8
3: differs in other angles | 25.2
4: differs in other angles | 29.4

**C1C[C@@H]2OCN[C@H]3CSCC[C@@]32C1**

1: differs in other angles | 0.0
2: differs in other angles | 10.5
3: differs in other angles | 14.7

**C1C[C@@H]2OCNC[C@@H]2OCN1**

1: C2 on C3 equatorial; O9 on C8 axial | 0.0
2: differs in other angles | 16.9
3: differs in other angles | 23.6
4: differs in other angles | 26.0
5: differs in other angles | 26.7

**C1C[C@@H]2OCNC[C@H]2OCN1**

1: C2 on C3 equatorial; O9 on C8 equatorial | 0.0
2: C2 on C3 equatorial; O9 on C8 equatorial | 14.2
3: C2 on C3 equatorial; O9 on C8 equatorial | 25.7
4: C2 on C3 equatorial; O9 on C8 equatorial | 26.6

**C1C[C@@H]2OCO[C@@H]2C1**

1: differs in other angles | 0.0
2: differs in other angles | 12.1

18
C1C[C@@H]2OCO[C@@H]2C1 conformer 1, 0.0 kJ/mol
C -0.6095 -1.3252 -0.7938
C -1.2263 -0.8390 0.5189
C -0.3624 0.3514 0.9134
O -0.8693 1.5427 0.3132
C 0.2569 2.2028 -0.1979
O 1.0848 1.2038 -0.7266
C 1.0087 0.1320 0.2118
C 0.8898 -1.1939 -0.5232
H -0.8959 -0.6597 -1.6080
H -0.9100 -2.3370 -1.0581
H -2.2732 -0.5531 0.4449
H -1.1359 -1.6168 1.2802
H -0.2740 0.4920 1.9921
H -0.0486 2.8782 -0.9912
H 0.7777 2.7443 0.6037
H 1.8563 0.1837 0.8978
H 1.5122 -1.2080 -1.4153
H 1.2188 -1.9983 0.1383

18
C1C[C@@H]2OCO[C@@H]2C1 conformer 2, 12.1 kJ/mol
C 1.3635 0.5870 -1.1363
C 1.5225 -0.2792 0.1176
C 0.2552 -0.0001 0.9189
O -0.3442 -1.1877 1.4254
C -1.7224 -0.9664 1.2879
O -1.9020 -0.3401 0.0423
C -0.7913 0.5394 -0.0929
C -0.1259 0.4560 -1.4614
H 2.0092 0.2735 -1.9545
H 1.6069 1.6268 -0.9070
H 2.4339 -0.0745 0.6752
H 1.5174 -1.3347 -0.1544
H 0.4235 0.7039 1.7375
H -2.0855 -0.3159 2.0954
H -2.2424 -1.9191 1.2906
H -1.0960 1.5600 0.1513
H -0.4904 1.2035 -2.1622
H -0.3320 -0.5323 -1.8736